Computed geometry (gas phase, Å, at the energy minimum):

51
C16H29N3OS2
C 0.689 -0.058 3.333
H 2.520 2.098 3.490
H 1.711 -1.656 -2.216
O -0.315 -0.018 0.742
N -0.142 -0.631 -2.196
C -0.049 1.220 1.343
H 1.949 0.651 1.718
H -1.760 0.662 -0.598
H 0.511 -3.532 -3.695
H -1.852 -3.532 -2.301
C 1.140 -0.942 -2.831
H 2.456 0.120 4.577
H 0.249 -3.135 -5.378
H -0.391 -0.007 3.492
C 0.145 -2.746 -4.363
C 1.562 2.318 3.012
H 0.896 -1.043 2.917
S 0.792 1.574 5.558
C -1.753 -1.487 -0.462
N -3.011 -1.823 -2.432
H -2.943 -0.906 -2.862
C 1.371 0.093 4.681
H 2.020 -1.715 -4.603
H -1.959 -3.189 -4.614
H 0.897 4.668 0.502
C 1.828 3.480 2.053
H 1.121 -0.742 5.334
C 0.600 2.694 4.136
C -1.611 -0.113 0.158
H -0.237 4.071 1.708
H -1.579 -1.483 -4.501
C -0.777 -1.812 -1.621
C -1.332 -2.466 -4.091
H 0.597 -0.723 -4.886
C 0.662 3.819 1.142
H -0.438 2.684 3.801
H 0.065 0.012 -1.444
H 2.688 3.235 1.427
H -3.582 -2.403 -0.646
C 1.013 -1.498 -4.239
N -3.123 -1.586 -1.024
S 0.299 2.444 0.030
C 1.109 1.021 2.311
H 0.819 3.693 4.510
C -1.724 -2.492 -2.624
H -1.620 -2.229 0.329
H -0.014 -2.519 -1.266
H -0.937 1.571 1.886
H 2.096 4.360 2.645
H 1.716 -0.017 -2.870
H -2.375 0.014 0.930

Structure: C1CC[C@@H]2NN[C@H](CO[C@@H]3SCC[C@H]4CSCC[C@H]43)[C@@H]2NC1

23
C7H14N2
H -1.913 -2.174 -0.682
C 0.247 -1.944 -0.692
H 0.004 -0.169 -1.893
C -1.447 -0.382 0.406
H -1.368 1.994 0.932
N -0.507 1.703 1.380
H 0.981 -2.325 0.021
H -2.271 -0.365 1.120
H 0.202 -2.667 -1.506
C 0.942 0.357 -0.023
H 0.087 -0.245 1.889
H 1.989 2.197 -0.643
C 0.737 -0.590 -1.200
H 1.865 0.080 0.491
H 0.314 2.064 -1.194
C -0.227 0.301 0.996
C -1.130 -1.822 -0.009
N 0.514 2.545 0.822
C 0.996 1.844 -0.368
H 1.666 -0.703 -1.760
H -1.164 -2.469 0.868
H -1.773 0.192 -0.467
H 1.255 2.578 1.511

Structure: C1CC[C@@H]2NNC[C@@H]2C1